Calculated reaction enthalpies from bond strengths (gas phase, 298.15 K, bond dissociation enthalpies in kJ/mol, machine-learned potential, ±3 kJ/mol):

CC(C)(C)c1cc(O)nc(CN)c1 + ClCl → CC(C)(C)c1cc(O)nc(CN)c1Cl + Cl; broken C-H in CC(C)(C)c1cc(O)nc(CN)c1 473.9, Cl-Cl in ClCl 242.0; formed C-Cl in CC(C)(C)c1cc(O)nc(CN)c1Cl 386.5, H-Cl in Cl 431.1; ΔH 715.9 - 817.6 = -101.7 kJ/mol